# Geometry and vibrations, computed (gas phase, Å, at the energy minimum)

## FC(F)(F)Oc1ncsn1, C3HF3N2OS

11
FC(F)(F)Oc1ncsn1
C 1.039 -1.184 1.903
C 0.128 -0.034 0.348
C -0.859 1.191 -1.393
N 0.570 0.005 1.631
F 0.092 0.946 -2.280
F -1.861 0.353 -1.604
S 0.909 -2.259 0.587
N 0.211 -1.119 -0.371
H 1.462 -1.453 2.858
O -0.397 1.131 -0.109
F -1.294 2.424 -1.569

Frequencies (harmonic, cm-1): 47, 80, 140, 264, 349, 373, 448, 507, 543, 627, 656, 713, 743, 752, 859, 870, 876, 933, 1037, 1242, 1258, 1267, 1295, 1370, 1446, 1553, 3240
Zero-point energy: 1.456 eV
Entropy at 298.15 K (vibrations below 60 cm^-1 counted as 60): 378.9 J/(mol K)
Rotational constants (GHz): 3.096, 0.716, 0.647

## COC(=O)Nc1cccc2onc(NC(=O)Nc3ncco3)c12, C13H11N5O5

34
COC(=O)Nc1cccc2onc(NC(=O)Nc3ncco3)c12
C -0.944 -1.785 -0.274
C 3.371 3.979 1.386
C 2.636 5.089 1.568
C 0.689 -2.966 1.065
N 2.528 2.865 1.364
C 0.122 -1.766 0.649
C -2.035 -0.211 -1.879
H -2.195 -3.077 -1.414
O -1.242 0.962 1.657
H -3.416 -0.536 -4.066
C 0.943 -0.796 1.322
H -1.156 -5.153 -0.643
C -0.103 1.372 1.515
N 0.146 2.735 1.604
O 1.730 -2.737 1.895
C -1.377 -3.026 -0.715
H 1.892 1.045 1.282
H -0.675 3.296 1.756
N 1.870 -1.360 2.047
N 0.977 0.599 1.244
H -1.809 0.086 -4.472
H 4.434 3.883 1.269
H -1.622 0.129 0.058
C -0.777 -4.213 -0.269
H 0.740 -5.125 0.981
O 1.311 4.708 1.668
O -1.881 -1.163 -2.815
N -1.537 -0.579 -0.663
C -2.357 -0.778 -4.108
O -2.540 0.867 -2.086
C 0.270 -4.219 0.635
H 2.839 6.138 1.649
C 1.353 3.374 1.535
H -2.183 -1.638 -4.744

Frequencies (harmonic, cm-1): 17, 32, 52, 60, 67, 77, 109, 117, 138, 147, 166, 193, 216, 224, 257, 278, 304, 322, 363, 389, 405, 442, 500, 518, 524, 562, 582, 608, 613, 648, 676, 688, 708, 724, 725, 755, 758, 775, 782, 788, 808, 831, 850, 870, 875, 893, 917, 932, 973, 985, 1001, 1056, 1067, 1085, 1088, 1125, 1140, 1154, 1185, 1189, 1191, 1223, 1258, 1280, 1318, 1329, 1356, 1373, 1381, 1424, 1452, 1484, 1496, 1501, 1512, 1535, 1544, 1554, 1592, 1622, 1658, 1662, 1667, 1765, 1790, 3067, 3151, 3176, 3196, 3229, 3238, 3285, 3321, 3410, 3485, 3643
Zero-point energy: 6.788 eV
Entropy at 298.15 K (vibrations below 60 cm^-1 counted as 60): 601.6 J/(mol K)
Rotational constants (GHz): 0.372, 0.170, 0.127

## FCO/C=C\C1CCC1, C7H11FO

20
FCO/C=C\C1CCC1
C -0.943 1.926 -0.363
C -0.531 0.494 0.068
H -2.738 2.538 0.880
H -0.939 2.154 -1.427
H -1.201 0.979 2.091
H 3.127 -2.376 -1.153
H -2.188 -0.316 1.387
C 1.663 -0.714 0.026
H -3.036 1.291 -0.345
C 2.077 -2.674 -1.133
C -2.298 1.702 0.342
C 0.872 0.252 0.484
H 1.301 0.911 1.229
H -0.833 -0.224 -0.693
H 1.772 -3.164 -2.051
C -1.622 0.585 1.166
O 1.246 -1.593 -0.948
H -0.344 2.668 0.165
H 2.677 -0.863 0.376
F 1.939 -3.574 -0.100

Frequencies (harmonic, cm-1): 26, 39, 98, 112, 184, 237, 337, 383, 504, 553, 617, 711, 757, 793, 794, 912, 932, 939, 952, 966, 1005, 1041, 1045, 1110, 1166, 1190, 1204, 1214, 1244, 1257, 1263, 1266, 1284, 1288, 1326, 1350, 1435, 1462, 1483, 1492, 1517, 1539, 1729, 3051, 3055, 3058, 3069, 3087, 3117, 3120, 3134, 3155, 3161, 3183
Zero-point energy: 4.646 eV
Entropy at 298.15 K (vibrations below 60 cm^-1 counted as 60): 402.0 J/(mol K)
Rotational constants (GHz): 4.578, 0.636, 0.618